Computed conformers (gas phase, atoms numbered as in the SMILES, hydrogens last, machine-learned potential, ±0.4 kJ/mol):

COC#C[C@H]1CCCN1:

conformer: shape | energy above the lowest (kJ/mol)
- 1: differs in other angles | 0.00
- 2: differs in other angles | 2.11
- 3: differs in other angles | 2.53
- 4: differs in other angles | 4.73

COC#C[C@H]1N[C@H]2[C@](N(C)C)([C@]2(F)NO)[C@@](O)(C(F)(F)F)[C@H]1NN:

- 1: C7-C8-N9-C10 60°; C8-C12-N14-O15 -127°; C12-N14-O15-H38 -117°; C8-C16-O17-H39 -159°; C8-C16-C18-F19 -74°; hydrogen bond N14-H···N9 2.12 Å | 0.00
- 2: C7-C8-N9-C10 -133°; C8-C12-N14-O15 -149°; C12-N14-O15-H38 125°; C8-C16-O17-H39 -157°; C8-C16-C18-F19 42° | 3.44
- 3: C7-C8-N9-C10 32°; C8-C12-N14-O15 -148°; C12-N14-O15-H38 124°; C8-C16-O17-H39 43°; C8-C16-C18-F19 -64° | 4.84
- 4: C7-C8-N9-C10 -118°; C8-C12-N14-O15 -148°; C12-N14-O15-H38 125°; C8-C16-O17-H39 176°; C8-C16-C18-F19 -179° | 5.26
- 5: C7-C8-N9-C10 63°; C8-C12-N14-O15 -131°; C12-N14-O15-H38 -114°; C8-C16-O17-H39 179°; C8-C16-C18-F19 58°; hydrogen bond N14-H···N9 2.22 Å | 7.86